Computed conformers (isolated molecules, atoms numbered as in the SMILES, hydrogens last, machine-learned potential, ±0.4 kJ/mol):

C#C[C@H](Br)CC[C@@H]1CO1

conformer	shape	relative energy (kJ/mol)
1	C2-C3-C5-C6 -64°; C3-C5-C6-C7 -69°; C5-C6-C7-C8 144°	0.00
2	C2-C3-C5-C6 57°; C3-C5-C6-C7 -179°; C5-C6-C7-C8 141°	0.75
3	C2-C3-C5-C6 -62°; C3-C5-C6-C7 -177°; C5-C6-C7-C8 143°	1.58
4	C2-C3-C5-C6 179°; C3-C5-C6-C7 54°; C5-C6-C7-C8 133°	1.59
5	C2-C3-C5-C6 -63°; C3-C5-C6-C7 -179°; C5-C6-C7-C8 -94°	3.66

C#C[C@H](Br)CCOC(F)(F)F

conformer	shape	relative energy (kJ/mol)
1	C2-C3-C5-C6 -175°; C3-C5-C6-O7 59°; C5-C6-O7-C8 -180°; C6-O7-C8-F9 -61°	0.00
2	C2-C3-C5-C6 -61°; C3-C5-C6-O7 -63°; C5-C6-O7-C8 -178°; C6-O7-C8-F9 -180°	0.68
3	C2-C3-C5-C6 -174°; C3-C5-C6-O7 57°; C5-C6-O7-C8 103°; C6-O7-C8-F9 -56°	3.56
4	C2-C3-C5-C6 -62°; C3-C5-C6-O7 -60°; C5-C6-O7-C8 -103°; C6-O7-C8-F9 -64°	4.41
5	C2-C3-C5-C6 57°; C3-C5-C6-O7 -179°; C5-C6-O7-C8 -180°; C6-O7-C8-F9 180°	4.61